## Reaction energies, calculated (isolated molecules, 298.15 K, ±0.03 eV)

reaction,heat of reaction (eV),ΔG (eV),log10 K
CC(=O)CC(=O)CCC=O + C (methane) -> CC (ethane) + O=CCCC(=O)CC=O,0.487,0.441,-7.5
CC(=O)CC(=O)CCC=O + C#N (hydrogen cyanide) -> CC(=O)CC(O)(C#N)CCC=O,-0.454,0.068,-1.2
C=CC[SiH2]OCP(C)C + C (methane) -> C=C (ethylene) + CC[SiH2]OCP(C)C,0.274,0.213,-3.6
C=CC[SiH2]OCP(C)C + Cl (hydrogen chloride) -> CC(Cl)C[SiH2]OCP(C)C,-0.734,-0.257,4.3
CCc1cccc(NC(=O)CC(C)C)c1 + O[N+](=O)[O-] (nitric acid) -> CCc1cc(NC(=O)CC(C)C)ccc1[N+](=O)[O-] + O (water),-1.260,-1.169,19.8
CCc1cccc(NC(=O)CC(C)C)c1 + ClCl (chlorine) -> CC(C)CC(=O)Nc1cccc(CCCl)c1 + Cl (hydrogen chloride),-1.257,-1.231,20.8
N#CC1CCCCC1O + ClCl (chlorine) -> N#CC1CC(Cl)CCC1O + Cl (hydrogen chloride),-1.375,-1.345,22.7
N#CC1CCCCC1O + C (methane) -> C#N (hydrogen cyanide) + CC1CCCCC1O,0.439,0.416,-7.0
CC(CC(N)=O)CC(F)(F)F + ClCl (chlorine) -> CC(Cl)(CC(N)=O)CC(F)(F)F + Cl (hydrogen chloride),-1.288,-1.240,21.0
CC(CC(N)=O)CC(F)(F)F + C (methane) -> CCC(N)=O + CCCC(F)(F)F,0.142,-0.032,0.5
Nc1ccc(C2NC(=O)C2C(F)(F)F)cc1 + O[N+](=O)[O-] (nitric acid) -> Nc1ccc(C2NC(=O)C2C(F)(F)F)cc1[N+](=O)[O-] + O (water),-1.359,-1.282,21.7
Nc1ccc(C2NC(=O)C2C(F)(F)F)cc1 + C (methane) -> CC1C(=O)NC1c1ccc(N)cc1 + FC(F)F (fluoroform),0.236,0.149,-2.5